## Reaction energies, computed (isolated molecules, 298.15 K, ±3 kJ/mol)

| reaction | ΔH (kJ/mol) | Gibbs energy of reaction (kJ/mol) |
| --- | --- | --- |
| CS(=O)(=O)CCC(O)CS(C)(=O)=O + ClCl -> CS(=O)(=O)CC(O)CC(Cl)S(C)(=O)=O + Cl | -106.2 | -103.0 |
| CS(=O)(=O)CCC(O)CS(C)(=O)=O + ClCl -> CS(=O)(=O)CCC(O)(Cl)CS(C)(=O)=O + Cl | -121.4 | -119.7 |
| CSC(CCC(F)(F)F)CC1CC1 + OO -> CS(=O)C(CCC(F)(F)F)CC1CC1 + O | -214.9 | -208.2 |
| CSC(CCC(F)(F)F)CC1CC1 + ClCl -> CSC(CCC(F)(F)F)CC1CC1Cl + Cl | -118.2 | -113.2 |